Computed conformers (gas phase, atoms numbered as in the SMILES, hydrogens last, from a machine-learned potential, ±0.4 kJ/mol)

C#CCCC=C=Cc1ccc(C(F)(F)F)cc1

conformer  shape                                                                        ΔE (kJ/mol)
1          C2-C3-C4-C5 66°; C3-C4-C5-C6 0°; C6-C7-C8-C9 177°; C10-C11-C12-F13 142°      0.0
2          C2-C3-C4-C5 66°; C3-C4-C5-C6 -118°; C6-C7-C8-C9 -1°; C10-C11-C12-F13 -145°   1.3
3          C2-C3-C4-C5 177°; C3-C4-C5-C6 114°; C6-C7-C8-C9 179°; C10-C11-C12-F13 -155°  4.8
4          C2-C3-C4-C5 -64°; C3-C4-C5-C6 119°; C6-C7-C8-C9 0°; C10-C11-C12-F13 -89°     5.5

O=S(=O)(CO)NCc1ccccc1

conformer  shape                                                                                       ΔE (kJ/mol)
1          O1-S2-C4-O5 49°; S2-C4-O5-H16 -59°; O1-S2-N6-C7 -13°; S2-N6-C7-C8 102°; N6-C7-C8-C9 -70°    0.0
2          O1-S2-C4-O5 179°; S2-C4-O5-H16 57°; O1-S2-N6-C7 173°; S2-N6-C7-C8 -151°; N6-C7-C8-C9 -126°  0.4
3          O1-S2-C4-O5 41°; S2-C4-O5-H16 -53°; O1-S2-N6-C7 -38°; S2-N6-C7-C8 -122°; N6-C7-C8-C9 -96°   1.2
4          O1-S2-C4-O5 48°; S2-C4-O5-H16 -59°; O1-S2-N6-C7 -12°; S2-N6-C7-C8 -170°; N6-C7-C8-C9 68°    1.8
5          O1-S2-C4-O5 80°; S2-C4-O5-H16 56°; O1-S2-N6-C7 -148°; S2-N6-C7-C8 -75°; N6-C7-C8-C9 -67°    3.8

CS[C@@H](CC=O)CC(N)=O

conformer  shape                                                                                                                   ΔE (kJ/mol)
1          C1-S2-C3-C4 174°; S2-C3-C4-C5 -167°; C3-C4-C5-O6 2°; S2-C3-C7-C8 100°; C3-C7-C8-N9 70°; hydrogen bond N9-H···O6 2.11 Å  0.0
2          C1-S2-C3-C4 67°; S2-C3-C4-C5 59°; C3-C4-C5-O6 84°; S2-C3-C7-C8 176°; C3-C7-C8-N9 108°; hydrogen bond N9-H···O6 2.19 Å   0.7
3          C1-S2-C3-C4 147°; S2-C3-C4-C5 -77°; C3-C4-C5-O6 -12°; S2-C3-C7-C8 -77°; C3-C7-C8-N9 77°                                 4.2
4          C1-S2-C3-C4 -52°; S2-C3-C4-C5 -50°; C3-C4-C5-O6 131°; S2-C3-C7-C8 168°; C3-C7-C8-N9 160°                                5.0
5          C1-S2-C3-C4 165°; S2-C3-C4-C5 -179°; C3-C4-C5-O6 -106°; S2-C3-C7-C8 163°; C3-C7-C8-N9 151°                              5.8

CO[C@@]12CNCC[C@@H]1CC[C@@H]1[C@@H](Cl)CCCN[C@@H]12

conformer  shape                                                                                                                                                                                                       ΔE (kJ/mol)
1          C1-O2-C3-C4 67°; O2 on C3 equatorial; C18 on C3 axial; C9 on C8 equatorial; O2 on C3 axial; C4 on C3 equatorial; C7 on C8 axial; C12 on C11 equatorial; N17 on C18 axial; hydrogen bond N17-H···N5 2.03 Å   0.0
2          C1-O2-C3-C4 -77°; O2 on C3 equatorial; C18 on C3 axial; C9 on C8 equatorial; O2 on C3 axial; C4 on C3 equatorial; C7 on C8 axial; C12 on C11 equatorial; N17 on C18 axial; hydrogen bond N17-H···N5 2.02 Å  5.3
3          C1-O2-C3-C4 67°                                                                                                                                                                                             26.9

CO[C@@]12CNCC[C@@H]1CC[C@H]1[C@H](Cl)CCCN[C@@H]12

conformer  shape                                                                                                                                                                           ΔE (kJ/mol)
1          C1-O2-C3-C4 32°; O2 on C3 axial; C18 on C3 equatorial; C9 on C8 axial; O2 on C3 equatorial; C4 on C3 axial; C7 on C8 equatorial; C12 on C11 equatorial; N17 on C18 equatorial   0.0
2          C1-O2-C3-C4 173°; O2 on C3 axial; C18 on C3 equatorial; C9 on C8 axial; O2 on C3 equatorial; C4 on C3 axial; C7 on C8 equatorial; C12 on C11 equatorial; N17 on C18 equatorial  14.1
3          C1-O2-C3-C4 -174°; hydrogen bond N17-H···O2 2.25 Å                                                                                                                              22.9

C#CCCC[N+](=O)[O-]

conformer  shape                                                  ΔE (kJ/mol)
1          C2-C3-C4-C5 60°; C3-C4-C5-N6 65°; C4-C5-N6-O7 -155°    0.0
2          C2-C3-C4-C5 -61°; C3-C4-C5-N6 -178°; C4-C5-N6-O7 86°   3.1
3          C2-C3-C4-C5 177°; C3-C4-C5-N6 61°; C4-C5-N6-O7 63°     3.3
4          C2-C3-C4-C5 -179°; C3-C4-C5-N6 -180°; C4-C5-N6-O7 88°  6.5
5          C2-C3-C4-C5 -61°; C3-C4-C5-N6 81°; C4-C5-N6-O7 44°     8.0